Bond dissociation enthalpies (calculated, gas phase, 298.15 K, some bonds left out, ±0.4 kcal/mol)

COC(=S)C[N+](=O)[O-]

| bond | radicals formed | bond dissociation enthalpy (kcal/mol) |
| --- | --- | --- |
| C-O | methyl radical, [CH3] + [O]C(=S)C[N+](=O)[O-] | 65.5 |
| C-O | methoxy radical, C[O] + O=[N+]([O-])C[C]=S | 95.6 |
| C-C | CO[C]=S + [CH2][N+](=O)[O-] | 85.2 |
| C-H | [CH2]OC(=S)C[N+](=O)[O-] + hydrogen atom, [H] | 99.8 |
| C-H | COC(=S)[CH][N+](=O)[O-] + hydrogen atom, [H] | 92.2 |
| C-N | [CH2]C(=S)OC + O=[N+][O-] | 45.7 |

COCC#CCCl

| bond | radicals formed | bond dissociation enthalpy (kcal/mol) |
| --- | --- | --- |
| C-O | methyl radical, [CH3] + [O]CC#CCCl | 85.1 |
| C-O | methoxy radical, C[O] + [CH2]C#CCCl | 72.0 |
| C-C | [CH2]OC + [C]#CCCl | 120.2 |
| C-C | [C]#CCOC + [CH2]Cl | 119.9 |
| C-Cl | [CH2]C#CCOC + chlorine atom, [Cl] | 70.1 |
| C-H | [CH2]OCC#CCCl + hydrogen atom, [H] | 97.1 |
| C-H | CO[CH]C#CCCl + hydrogen atom, [H] | 82.9 |
| C-H | COCC#C[CH]Cl + hydrogen atom, [H] | 87.0 |

CSCCC=O

| bond | radicals formed | bond dissociation enthalpy (kcal/mol) |
| --- | --- | --- |
| C-S | methyl radical, [CH3] + O=CCC[S] | 73.2 |
| C-S | C[S] + [CH2]CC=O | 72.1 |
| C-C | [CH2]SC + [CH2]C=O | 74.6 |
| C-C | [CH2]CSC + formyl radical, [CH]=O | 82.3 |
| C-H | [CH2]SCCC=O + hydrogen atom, [H] | 93.2 |
| C-H | CS[CH]CC=O + hydrogen atom, [H] | 92.2 |
| C-H | CSC[CH]C=O + hydrogen atom, [H] | 90.4 |
| C-H | CSCC[C]=O + hydrogen atom, [H] | 89.0 |

C1Cc2nsnc2CN1

| bond | radicals formed | bond dissociation enthalpy (kcal/mol) |
| --- | --- | --- |
| C-H | [CH]1Cc2nsnc2CN1 + hydrogen atom, [H] | 92.9 |
| C-H | [CH]1CNCc2nsnc21 + hydrogen atom, [H] | 88.5 |
| C-H | [CH]1NCCc2nsnc21 + hydrogen atom, [H] | 79.5 |
| N-H | C1Cc2nsnc2C[N]1 + hydrogen atom, [H] | 96.1 |

FC(F)c1nncs1

| bond | radicals formed | bond dissociation enthalpy (kcal/mol) |
| --- | --- | --- |
| C-F | fluorine atom, [F] + F[CH]c1nncs1 | 107.1 |
| C-C | F[CH]F + [c]1nncs1 | 105.5 |
| C-H | F[C](F)c1nncs1 + hydrogen atom, [H] | 103.6 |
| C-H | FC(F)c1nn[c]s1 + hydrogen atom, [H] | 114.5 |

Cn1ncc(N)n1

| bond | radicals formed | bond dissociation enthalpy (kcal/mol) |
| --- | --- | --- |
| C-N | methyl radical, [CH3] + NC1=N[N]N=C1 | 82.1 |
| C-N | Cn1n[c]cn1 + amino radical, [NH2] | 110.3 |
| C-H | [CH2]n1ncc(N)n1 + hydrogen atom, [H] | 93.0 |
| N-H | Cn1ncc([NH])n1 + hydrogen atom, [H] | 90.4 |